# Bond lengths and angles (calculated, isolated molecules, atoms numbered as in the SMILES, hydrogens last)

## COC(=O)[C@H]1C[C@H](O)CO1

bond,length (Å)
C1-O2,1.433
O2-C3,1.342
C3=O4,1.202
C3-C5,1.515
C5-C6,1.551
C6-C7,1.532
C7-O8,1.417
C7-C9,1.516
C9-O10,1.429
O10-C5,1.415
C1-H11,1.087
C1-H12,1.086
C1-H13,1.084
C5-H14,1.088
C6-H15,1.090
C6-H16,1.086
C7-H17,1.087
O8-H18,0.962
C9-H19,1.086
C9-H20,1.093

angle,value (degrees)
C1-O2-C3,114.3
O2-C3-O4,124.3
O2-C3-C5,110.3
O4-C3-C5,125.4
C3-C5-C6,110.0
C3-C5-O10,110.7
C6-C5-O10,106.6
C5-C6-C7,102.7
C6-C7-O8,111.9
C6-C7-C9,101.2
O8-C7-C9,111.1
C7-C9-O10,102.5
C9-O10-C5,106.8

## COC(=O)[C@H]1C[C@@H](O)CO1

bond,length (Å)
C1-O2,1.435
O2-C3,1.333
C3=O4,1.208
C3-C5,1.519
C5-C6,1.538
C6-C7,1.531
C7-O8,1.408
C7-C9,1.517
C9-O10,1.431
O10-C5,1.418
C1-H11,1.086
C1-H12,1.087
C1-H13,1.083
C5-H14,1.089
C6-H15,1.089
C6-H16,1.087
C7-H17,1.088
O8-H18,0.968
C9-H19,1.086
C9-H20,1.094

angle,value (degrees)
C1-O2-C3,114.6
O2-C3-O4,123.7
O2-C3-C5,111.8
O4-C3-C5,124.5
C3-C5-C6,110.8
C3-C5-O10,108.4
C6-C5-O10,106.5
C5-C6-C7,102.6
C6-C7-O8,113.1
C6-C7-C9,100.6
O8-C7-C9,112.8
C7-C9-O10,105.4
C9-O10-C5,109.9

## NCc1cccc(/C=C\CC(N)=O)c1

bond,length (Å)
N1-C2,1.473
C2-C3,1.504
C3:C4,1.390
C4:C5,1.394
C5:C6,1.388
C6:C7,1.399
C7-C8,1.472
C8=C9,1.340
C9-C10,1.502
C10-C11,1.521
C11-N12,1.357
C11=O13,1.218
C7:C14,1.392
C14:C3,1.392
N1-H15,1.013
N1-H16,1.013
C2-H17,1.094
C2-H18,1.091
C4-H19,1.082
C5-H20,1.081
C6-H21,1.082
C8-H22,1.084
C9-H23,1.082
C10-H24,1.091
C10-H25,1.088
N12-H26,1.011
N12-H27,1.005
C14-H28,1.081

angle,value (degrees)
N1-C2-C3,109.8
C2-C3-C4,122.1
C2-C3-C14,118.8
C4-C3-C14,119.0
C3-C4-C5,120.0
C4-C5-C6,120.4
C5-C6-C7,120.3
C6-C7-C8,121.3
C6-C7-C14,118.4
C8-C7-C14,120.3
C7-C8-C9,125.0
C8-C9-C10,126.2
C9-C10-C11,111.4
C10-C11-N12,115.9